Calculated positions (Å), molecules relaxed and distorted. Atoms in the order of the SMILES, hydrogens last

# ClC/N=C/[C@H]1CO1

Relaxed:
atom x y z
Cl1 -2.394 0.743 -2.496
C2 -2.030 -0.445 -1.219
N3 -0.605 -0.556 -1.055
C4 -0.148 -0.181 0.069
C5 1.295 -0.247 0.356
C6 1.898 0.755 1.240
O7 1.617 -0.555 1.717
H8 -2.429 -1.395 -1.557
H9 -2.548 -0.108 -0.319
H10 -0.783 0.196 0.878
H11 1.906 -0.736 -0.392
H12 2.947 0.988 1.121
H13 1.275 1.538 1.655

468 meV higher:
atom x y z
Cl1 -2.394 0.743 -2.496
C2 -2.030 -0.445 -1.219
N3 -0.568 -0.525 -0.965
C4 -0.148 -0.181 0.069
C5 1.295 -0.247 0.356
C6 1.898 0.755 1.240
O7 1.617 -0.555 1.717
H8 -2.429 -1.395 -1.557
H9 -2.548 -0.108 -0.319
H10 -0.783 0.196 0.878
H11 1.906 -0.736 -0.392
H12 2.947 0.988 1.121
H13 1.275 1.538 1.655

# C=C(C)/C=C/C=C\C=C/CCO

Relaxed:
atom x y z
C1 -3.223 -2.061 3.476
C2 -2.581 -1.849 2.316
C3 -2.731 -2.788 1.156
C4 -1.721 -0.684 2.168
C5 -1.027 -0.369 1.055
C6 -0.196 0.809 0.966
C7 0.529 1.203 -0.107
C8 0.617 0.488 -1.366
C9 1.292 0.900 -2.456
C10 2.108 2.149 -2.583
C11 3.593 1.856 -2.380
O12 3.872 1.415 -1.065
H13 -3.870 -2.916 3.613
H14 -3.111 -1.380 4.309
H15 -3.131 -2.271 0.284
H16 -3.402 -3.605 1.409
H17 -1.767 -3.211 0.870
H18 -1.646 -0.029 3.030
H19 -1.097 -1.018 0.191
H20 -0.167 1.435 1.851
H21 1.102 2.115 -0.014
H22 0.090 -0.455 -1.439
H23 1.283 0.250 -3.323
H24 1.800 2.903 -1.860
H25 1.973 2.571 -3.580
H26 3.930 1.120 -3.116
H27 4.175 2.765 -2.521
H28 3.305 0.660 -0.885

1988 meV higher:
atom x y z
C1 -3.278 -2.083 3.522
C2 -2.546 -1.871 2.299
C3 -2.717 -2.770 1.175
C4 -1.727 -0.689 2.101
C5 -1.068 -0.398 1.078
C6 -0.232 0.822 0.894
C7 0.549 1.119 -0.077
C8 0.624 0.473 -1.334
C9 1.269 0.976 -2.417
C10 2.115 2.113 -2.586
C11 3.596 1.870 -2.371
O12 3.851 1.407 -1.071
H13 -3.839 -2.891 3.537
H14 -3.157 -1.428 4.255
H15 -3.094 -2.286 0.209
H16 -3.438 -3.571 1.425
H17 -1.826 -3.169 0.889
H18 -1.725 -0.049 2.913
H19 -1.114 -0.988 0.175
H20 -0.173 1.459 1.845
H21 1.082 2.093 -0.068
H22 0.052 -0.433 -1.444
H23 1.293 0.274 -3.342
H24 1.775 2.907 -1.896
H25 1.959 2.564 -3.596
H26 3.912 1.028 -3.090
H27 4.228 2.814 -2.512
H28 3.295 0.629 -0.919

# C#C[C@H](c1ccccc1)[C@H]1CO1

274 meV higher:
atom x y z
C1 0.867 0.406 -3.357
C2 0.225 0.538 -2.346
C3 -0.549 0.562 -1.137
C4 0.198 0.497 0.145
C5 -0.324 1.012 1.330
C6 0.353 0.838 2.532
C7 1.560 0.147 2.560
C8 2.086 -0.367 1.379
C9 1.407 -0.193 0.178
C10 -1.756 -0.319 -1.248
C11 -1.799 -1.577 -0.512
O12 -2.590 -0.449 -0.106
H13 1.442 0.305 -4.243
H14 -1.033 1.664 -1.136
H15 -1.267 1.540 1.312
H16 -0.061 1.243 3.444
H17 2.088 0.013 3.492
H18 3.026 -0.900 1.392
H19 1.821 -0.585 -0.742
H20 -2.293 -0.253 -2.187
H21 -0.989 -1.821 0.162
H22 -2.367 -2.405 -0.912

Relaxed:
atom x y z
C1 0.867 0.406 -3.357
C2 0.225 0.538 -2.346
C3 -0.593 0.662 -1.137
C4 0.198 0.497 0.145
C5 -0.324 1.012 1.330
C6 0.353 0.838 2.532
C7 1.560 0.147 2.560
C8 2.086 -0.367 1.379
C9 1.407 -0.193 0.178
C10 -1.756 -0.319 -1.248
C11 -1.799 -1.577 -0.512
O12 -2.590 -0.449 -0.106
H13 1.442 0.305 -4.243
H14 -1.033 1.664 -1.136
H15 -1.267 1.540 1.312
H16 -0.061 1.243 3.444
H17 2.088 0.013 3.492
H18 3.026 -0.900 1.392
H19 1.821 -0.585 -0.742
H20 -2.293 -0.253 -2.187
H21 -0.989 -1.821 0.162
H22 -2.367 -2.405 -0.912